Calculated isomers (gas phase, 298.15 K, from a machine-learned potential, ±0.008 eV)

C7H11N5:

| isomer | relative enthalpy (eV) |
| --- | --- |
| C1C[C@@H]2NCc3[nH]nnc3[C@H]2N1 | 0.304 |
| C1C[C@@H]2NCc3[nH]nnc3[C@@H]2N1 | 0.000 |

C3H5F2P:

| isomer | relative enthalpy (eV) |
| --- | --- |
| FC(F)/C=C\P | 0.078 |
| FC(F)/C=C/P | 0.000 |